## Bond strengths, computed (isolated molecules, 298.15 K, ±1.9 kJ/mol)

### NCOc1ccnnc1

bond: radicals formed | bond dissociation enthalpy (kJ/mol)
C-N: amino radical, [NH2] + [CH2]Oc1ccnnc1 | 379
C-O: [CH2]N + [O]c1ccnnc1 | 303
C-O: NC[O] + [c]1ccnnc1 | 425
N-H: [NH]COc1ccnnc1 + hydrogen atom, [H] | 433
C-H: N[CH]Oc1ccnnc1 + hydrogen atom, [H] | 401
C-H: NCOc1[c]cnnc1 + hydrogen atom, [H] | 462
C-H: NCOc1c[c]nnc1 + hydrogen atom, [H] | 453
C-H: NCOc1[c]nncc1 + hydrogen atom, [H] | 443

### C=CN1CCN=N1

C-N: vinyl radical, [CH]=C + C1CN=N[N]1 | 393
C-H: [CH]=CN1CCN=N1 + hydrogen atom, [H] | 473
C-H: C=[C]N1CCN=N1 + hydrogen atom, [H] | 461
C-H: C=CN1[CH]CN=N1 + hydrogen atom, [H] | 377
C-H: C=CN1C[CH]N=N1 + hydrogen atom, [H] | 338